**Tautomers (calculated, gas phase, 298.15 K, machine-learned potential, ±0.2 kcal/mol)**

tautomer A	tautomer B	ΔH (A to B) (kcal/mol)	ΔG (A to B) (kcal/mol)
FCCC=S	FCC=CS	-0.8	-0.8